Tautomeric equilibria (calculated, gas phase, 298.15 K, ±0.4 kcal/mol)

tautomer A	tautomer B	ΔH (A to B) (kcal/mol)	ΔG (A to B) (kcal/mol)
C=CC=CC(O)=CC#N	C=CC=CC(=O)CC#N	-1.2	-2.0
C=CC=CC(O)=COC	C=CC=CC(=O)COC	-4.2	-4.6